Computed enthalpies of isomers of C4H8N2O4S (gas phase, 298.15 K, ±0.9 kJ/mol)

isomer,relative enthalpy (kJ/mol)
CS(=O)(=O)C/N=C/C[N+](=O)[O-],0.0
CS(=O)(=O)C/N=C\C[N+](=O)[O-],8.6